Computed electron affinities of radicals (isolated molecules, 298.15 K, from a machine-learned potential, ±0.6 kcal/mol)

radical	anion	electron affinity (kcal/mol)
[CH2]S(=O)(=O)CNS(=O)(=O)c1cccc(N)c1	[CH2-]S(=O)(=O)CNS(=O)(=O)c1cccc(N)c1	61.8
CS(=O)(=O)[CH]NS(=O)(=O)c1cccc(N)c1	CS(=O)(=O)[CH-]NS(=O)(=O)c1cccc(N)c1	54.3
CS(=O)(=O)C[N]S(=O)(=O)c1cccc(N)c1	CS(=O)(=O)C[N-]S(=O)(=O)c1cccc(N)c1	88.4
CS(=O)(=O)CNS(=O)(=O)c1cccc([NH])c1	CS(=O)(=O)CNS(=O)(=O)c1cccc([NH-])c1	62.4